**Heart of single atoms of C, C20, computed**

Start (Å):
C (-0.10, 1.62, -0.06); C (0.68, 2.92, 0.00); C (1.92, 3.62, 0.06); C (3.46, 3.60, 0.06); C (4.70, 2.57, 0.00); C (5.05, 1.28, -0.04); C (4.56, -0.18, 0.07); C (3.48, -1.47, -0.06); C (2.45, -2.45, -0.09); C (1.28, -3.55, -0.11); C (0.37, -4.73, 0.04); C (-1.39, -3.41, -0.00); C (-2.44, -2.60, 0.01); C (-3.54, -1.34, 0.04); C (-4.52, -0.20, -0.05); C (-4.94, 1.18, 0.10); C (-4.56, 2.54, -0.02); C (-3.43, 3.54, -0.01); C (-2.05, 3.59, -0.06); C (-0.47, 3.01, -0.04)

Relaxed: C20
Energy released: 28.9 eV, ±2%

Relaxed positions (Å):
C -0.09 4.05 -2.06
C 1.13 3.94 -1.95
C 2.36 3.46 -1.64
C 3.25 2.75 -1.20
C 3.91 1.73 -0.59
C 4.14 0.69 0.01
C 3.98 -0.47 0.68
C 3.46 -1.45 1.21
C 2.54 -2.32 1.68
C 1.47 -2.85 1.95
C 0.14 -3.10 2.04
C -1.08 -2.98 1.94
C -2.31 -2.51 1.62
C -3.20 -1.80 1.18
C -3.86 -0.78 0.58
C -4.10 0.26 -0.03
C -3.93 1.43 -0.69
C -3.41 2.40 -1.23
C -2.49 3.27 -1.70
C -1.42 3.80 -1.96

---

**House of single atoms of Be, Be16**

Start (Å):
Be -3.19 0.07 -0.05
Be -1.59 0.01 0.01
Be -0.30 0.05 0.07
Be 1.20 -0.04 0.02
Be 2.69 0.07 -0.09
Be 3.08 0.99 -0.06
Be 3.10 2.55 0.03
Be 3.07 3.89 -0.05
Be 2.12 5.00 0.01
Be 1.27 5.98 -0.04
Be 0.06 7.08 0.10
Be -0.90 6.34 -0.11
Be -1.95 5.31 0.03
Be -2.93 4.40 -0.01
Be -3.13 2.98 -0.01
Be -3.06 1.51 0.00

Relaxed: Be16
Energy released: 6791 kJ/mol, ±2%

Relaxed positions (Å):
Be -1.63 0.86 0.51
Be -0.43 2.00 1.68
Be 0.34 0.14 1.03
Be 1.51 0.63 -0.53
Be 1.68 3.17 -0.70
Be 1.50 1.98 1.05
Be -0.46 -0.08 -0.82
Be 0.10 2.05 -0.58
Be 0.45 3.85 0.87
Be 1.39 5.21 -0.54
Be 0.33 6.27 0.81
Be -0.31 6.26 -1.01
Be -1.32 5.15 0.32
Be -0.41 3.96 -1.18
Be -1.64 1.69 -1.36
Be -1.57 3.05 0.29

---

**Pair of linked rings of single atoms of C and F, C12F12**

Start (Å):
C (2.31, 0.05, -0.03); C (1.99, 1.20, 0.05); C (1.12, 1.95, 0.04); C (-0.09, 2.33, 0.14); C (-1.22, 2.14, 0.04); C (-1.91, 1.08, 0.04); C (-2.30, -0.10, 0.05); C (-1.92, -1.12, 0.09); C (-1.21, -2.08, -0.10); C (-0.06, -2.24, -0.06); C (1.19, -1.93, 0.02); C (1.93, -1.13, 0.04); F (4.75, -0.02, 0.07); F (4.34, -0.01, 1.24); F (3.48, -0.09, 1.91); F (2.45, -0.03, 2.25); F (1.11, 0.09, 2.25); F (0.37, 0.08, 1.20); F (0.17, -0.04, 0.03); F (0.42, 0.07, -1.13); F (1.18, -0.04, -1.97); F (2.43, 0.03, -2.29); F (3.46, -0.05, -1.91); F (4.42, -0.12, -1.21)

Relaxed: C12 and 6 F2
Energy released: 2210 kcal/mol, ±2%